**Isomers (calculated, isolated molecules, 298.15 K)**

**C7H10OS (±0.4 kcal/mol)**

isomer: relative enthalpy (kcal/mol)
C#CCCSC[C@H]1CO1: 67.7
C=CC(=C)/C=C/[S@](C)=O: 50.7
C=C/C=C/C=C/[S@](C)=O: 46.8
C=C(C)[C@H](C=O)/C=C\S: 28.1
C=CCC(=O)/C=C/CS: 25.7
OC[C@@H]1C=C[C@H](S)C=C1: 19.2
CC(C)c1ccc(O)s1: 2.7
CC(C)c1cscc1O: 0.0

**C16H24BNO4 (±0.3 kcal/mol)**

CC(=O)c1cccc(N(CCO)[C@H]2CCC[C@H]2B(O)O)c1C: 2.8
CC(=O)c1cccc(N(CCO)[C@H]2CCC[C@@H]2B(O)O)c1C: 0.0

**C5H8N2O4 (±0.2 kcal/mol)**

O=[N+]([O-])[C@H]1CCC[C@H]1[N+](=O)[O-]: 1.7
O=[N+]([O-])[C@H]1CCC[C@@H]1[N+](=O)[O-]: 0.0

**C14H13FN2O2S (±0.9 kcal/mol)**

C#Cc1cc([C@H](O)C(C)C)cc(F)c1Sc1ncno1: 62.3
O=C(NC[C@H]1Cc2cnccc2CS1)c1ccoc1F: 0.0